## Conformers, computed (gas phase, atoms numbered as in the SMILES, hydrogens last, ±0.1 kcal/mol)

### NC[C@H]1C[C@H]2CCN[C@@H]2C[C@H]1NB(O)O

| conformer | shape | relative energy (kcal/mol) |
| --- | --- | --- |
| 1 | H16-N1-C2-C3 65°; N1-C2-C3-C4 174°; C10-C11-N12-B13 -127°; C11-N12-B13-O14 178°; N12-B13-O14-H34 -2°; C2 on C3 equatorial; C6 on C5 equatorial; N8 on C9 equatorial; N12 on C11 axial; hydrogen bond N1-H···O15 2.25 Å | 0.00 |
| 2 | H16-N1-C2-C3 -172°; N1-C2-C3-C4 65°; C10-C11-N12-B13 -120°; C11-N12-B13-O14 -1°; N12-B13-O14-H34 179°; C2 on C3 equatorial; C6 on C5 equatorial; N8 on C9 equatorial; N12 on C11 axial | 1.51 |
| 3 | H16-N1-C2-C3 70°; N1-C2-C3-C4 65°; C10-C11-N12-B13 -120°; C11-N12-B13-O14 -1°; N12-B13-O14-H34 179°; C2 on C3 equatorial; C6 on C5 equatorial; N8 on C9 equatorial; N12 on C11 axial | 3.04 |
| 4 | H16-N1-C2-C3 171°; N1-C2-C3-C4 172°; C10-C11-N12-B13 -96°; C11-N12-B13-O14 1°; N12-B13-O14-H34 -175°; C2 on C3 equatorial; C6 on C5 equatorial; N8 on C9 equatorial; N12 on C11 axial | 3.68 |

### NC[C@H]1C[C@H]2CCN[C@@H]2C[C@@H]1NB(O)O

| conformer | shape | relative energy (kcal/mol) |
| --- | --- | --- |
| 1 | H16-N1-C2-C3 61°; N1-C2-C3-C4 -69°; C10-C11-N12-B13 135°; C11-N12-B13-O14 -166°; N12-B13-O14-H34 -176°; C2 on C3 equatorial; C6 on C5 equatorial; N8 on C9 equatorial; N12 on C11 equatorial; hydrogen bond O15-H···N1 1.90 Å | 0.00 |
| 2 | H16-N1-C2-C3 162°; N1-C2-C3-C4 -65°; C10-C11-N12-B13 128°; C11-N12-B13-O14 2°; N12-B13-O14-H34 -178°; C2 on C3 equatorial; C6 on C5 equatorial; N8 on C9 equatorial; N12 on C11 equatorial; hydrogen bond N1-H···O14 2.25 Å | 3.91 |
| 3 | H16-N1-C2-C3 73°; N1-C2-C3-C4 155°; C10-C11-N12-B13 96°; C11-N12-B13-O14 -177°; N12-B13-O14-H34 177°; C2 on C3 equatorial; C6 on C5 equatorial; N8 on C9 equatorial; N12 on C11 equatorial | 7.62 |
| 4 | H16-N1-C2-C3 -161°; N1-C2-C3-C4 -60°; C10-C11-N12-B13 102°; C11-N12-B13-O14 1°; N12-B13-O14-H34 175°; C2 on C3 equatorial; C6 on C5 equatorial; N8 on C9 equatorial; N12 on C11 equatorial | 7.94 |
| 5 | H16-N1-C2-C3 81°; N1-C2-C3-C4 -61°; C10-C11-N12-B13 97°; C11-N12-B13-O14 -179°; N12-B13-O14-H34 176°; C2 on C3 equatorial; C6 on C5 equatorial; N8 on C9 equatorial; N12 on C11 equatorial | 8.10 |

### C1C[C@H]2CNCNC[C@H]2CN1

| conformer | shape | relative energy (kcal/mol) |
| --- | --- | --- |
| 1 | C4 on C3 equatorial; C8 on C9 axial | 0.00 |
| 2 | C4 on C3 axial; C8 on C9 equatorial | 1.75 |
| 3 | differs in other angles | 2.85 |
| 4 | differs in other angles | 4.11 |
| 5 | differs in other angles | 5.72 |

### C1C[C@H]2CNCNC[C@@H]2CN1

| conformer | shape | relative energy (kcal/mol) |
| --- | --- | --- |
| 1 | C4 on C3 equatorial; C8 on C9 equatorial | 0.00 |
| 2 | C4 on C3 equatorial; C8 on C9 equatorial | 2.94 |
| 3 | C4 on C3 equatorial; C8 on C9 equatorial | 3.20 |
| 4 | differs in other angles | 5.71 |

### O=Cc1nc2cc(NS(=O)(=O)[C@H]3CCS[C@@H]3NO)ccc2[nH]1

| conformer | shape | relative energy (kcal/mol) |
| --- | --- | --- |
| 1 | O1-C2-C3-N4 180°; C6-C7-N8-S9 54°; C7-N8-S9-O10 168°; N8-S9-C12-C13 65°; S15-C16-N17-O18 -71° | 0.00 |
| 2 | O1-C2-C3-N4 -180°; C6-C7-N8-S9 53°; C7-N8-S9-O10 167°; N8-S9-C12-C13 68°; S15-C16-N17-O18 -71° | 0.01 |
| 3 | O1-C2-C3-N4 -180°; C6-C7-N8-S9 45°; C7-N8-S9-O10 -174°; N8-S9-C12-C13 -177°; S15-C16-N17-O18 69° | 0.34 |
| 4 | O1-C2-C3-N4 180°; C6-C7-N8-S9 53°; C7-N8-S9-O10 -178°; N8-S9-C12-C13 -62°; S15-C16-N17-O18 -70° | 0.92 |
| 5 | O1-C2-C3-N4 -180°; C6-C7-N8-S9 116°; C7-N8-S9-O10 56°; N8-S9-C12-C13 85°; S15-C16-N17-O18 -172° | 1.84 |

### NC(=O)Cc1cccc(OC(F)(F)F)c1

| conformer | shape | relative energy (kcal/mol) |
| --- | --- | --- |
| 1 | H16-N1-C2-O3 3°; N1-C2-C4-C5 19°; C2-C4-C5-C6 87°; C8-C9-O10-C11 -90°; C9-O10-C11-F12 -59° | 0.00 |
| 2 | H16-N1-C2-O3 177°; N1-C2-C4-C5 6°; C2-C4-C5-C6 -91°; C8-C9-O10-C11 173°; C9-O10-C11-F12 -177° | 0.45 |
| 3 | H16-N1-C2-O3 -175°; N1-C2-C4-C5 -15°; C2-C4-C5-C6 -89°; C8-C9-O10-C11 179°; C9-O10-C11-F12 -179° | 0.46 |
| 4 | H16-N1-C2-O3 -177°; N1-C2-C4-C5 -13°; C2-C4-C5-C6 90°; C8-C9-O10-C11 -1°; C9-O10-C11-F12 -179° | 0.47 |
| 5 | H16-N1-C2-O3 -5°; N1-C2-C4-C5 -31°; C2-C4-C5-C6 -76°; C8-C9-O10-C11 -3°; C9-O10-C11-F12 -178° | 0.56 |